**Reaction enthalpies from bond strengths (calculated, isolated molecules, 298.15 K, bond dissociation enthalpies in kJ/mol, ±2 kJ/mol)**

CSCOC(=O)CC(C)C + O (water) → CC(C)CO + CSCOC=O
Broken: C-C in CSCOC(=O)CC(C)C 391, O-H in O (water) 496
Formed: C-O in CC(C)CO 395, C-H in CSCOC=O 411
ΔH = 887 - 806 = 81 kJ/mol

CC(=O)NC1CCN1 + O (water) → CO (methanol) + O=CNC1CCN1
Broken: C-C in CC(=O)NC1CCN1 368, O-H in O (water) 496
Formed: C-O in CO (methanol) 384, C-H in O=CNC1CCN1 393
ΔH = 864 - 777 = 87 kJ/mol

O=[N+]([O-])C1COCO1 + Br (hydrogen bromide) → BrC1COCO1 + O=[NH+][O-]
Broken: C-N in O=[N+]([O-])C1COCO1 246, Br-H in Br (hydrogen bromide) 365
Formed: C-Br in BrC1COCO1 286, N-H in O=[NH+][O-] 294
ΔH = 611 - 580 = 31 kJ/mol

COP(=O)(OC)Oc1ccc(OC(C)=O)cc1 + [H][H] (hydrogen) → CC(=O)O (acetic acid) + COP(=O)(OC)Oc1ccccc1 (dimethoxyphosphoryloxybenzene)
Broken: O-C in COP(=O)(OC)Oc1ccc(OC(C)=O)cc1 418, H-H in [H][H] (hydrogen) 435
Formed: O-H in CC(=O)O (acetic acid) 457, C-H in COP(=O)(OC)Oc1ccccc1 (dimethoxyphosphoryloxybenzene) 474
ΔH = 853 - 931 = -78 kJ/mol

Cc1cccc(C(=O)NCC2CC2)c1 + Br (hydrogen bromide) → BrCC1CC1 + Cc1cccc(C(N)=O)c1
Broken: C-N in Cc1cccc(C(=O)NCC2CC2)c1 385, Br-H in Br (hydrogen bromide) 365
Formed: C-Br in BrCC1CC1 288, N-H in Cc1cccc(C(N)=O)c1 462
ΔH = 750 - 750 = 0 kJ/mol